## Reaction energies, computed (isolated molecules, 298.15 K, ±2 kJ/mol)

| reaction | type | ΔH (kJ/mol) |
| --- | --- | --- |
| C#Cc1nc(CN)co1 + methane, C -> C#Cc1nc(C)co1 + methylamine, CN | exchange of groups with methane | 16.7 |
| C#Cc1nc(CN)co1 + nitric acid, O[N+](=O)[O-] -> C#Cc1nc(CN)c([N+](=O)[O-])o1 + water, O | nitration of the aromatic ring with nitric acid | -93.4 |
| CC(=O)NCB(O)O + chlorine, ClCl -> CC(=O)NC(Cl)B(O)O + hydrogen chloride, Cl | chlorination of a saturated carbon | -113.9 |
| CC(=O)NCB(O)O + water, O -> acetic acid, CC(=O)O + NCB(O)O | hydrolysis of the C(=O)-N bond | 33.0 |
| CC#CC(=O)C(=O)SC + hydrogen, [H][H] -> CC=CC(=O)C(=O)SC | hydrogenation of the C#C bond to C=C | -187.2 |
| CC#CC(=O)C(=O)SC + methanol, CO -> CC#CC(O)(OC)C(=O)SC | addition of methanol to the carbonyl group | -41.8 |
| ClCC=CBr + methane, C -> C=CBr + chloroethane, CCCl | exchange of groups with methane | 13.3 |
| ClCC=CBr + hydrogen chloride, Cl -> ClCCC(Cl)Br | addition of hydrogen chloride to the C=C bond | -61.4 |
| NNC1CCNCC1 + chlorine, ClCl -> NNC1CCNCC1Cl + hydrogen chloride, Cl | chlorination of a saturated carbon | -129.6 |
| NNC1CCNCC1 + chlorine, ClCl -> NNC1(Cl)CCNCC1 + hydrogen chloride, Cl | chlorination of a saturated carbon | -155.0 |
| CSCNCCN + methane, C -> CCNCSC + methylamine, CN | exchange of groups with methane | 21.8 |
| CSCNCCN + methane, C -> ethylamine, CCN + CNCSC | exchange of groups with methane | 21.9 |
| FC(F)(F)C=CBr + water, O -> OC(Br)CC(F)(F)F | addition of water to the C=C bond | -66.5 |
| FC(F)(F)C=CBr + bromine, BrBr -> FC(F)(F)C(Br)C(Br)Br | addition of bromine to the C=C bond | -81.2 |
| CC(=O)OC#[N+][O-] + chlorine, ClCl -> O=C(CCl)OC#[N+][O-] + hydrogen chloride, Cl | chlorination of a saturated carbon | -87.7 |
| CC(=O)OC#[N+][O-] + methane, C -> ethane, CC + O=COC#[N+][O-] | exchange of groups with methane | 47.5 |